# Isomers (calculated, isolated molecules, 298.15 K)

## C9H9ClFN3O6S (±1.3 kJ/mol)

isomer                                                relative enthalpy (kJ/mol)
CO[C@@H]1NCS[C@@](Cl)(OC(=O)c2nnc(C(=O)O)o2)[C@@H]1F  0
CO[C@@H]1NCS[C@@](Cl)(OC(=O)c2nnc(C(=O)O)o2)[C@H]1F   1
CO[C@@H]1NCS[C@](Cl)(OC(=O)c2nnc(C(=O)O)o2)[C@@H]1F   4
CO[C@@H]1NCS[C@](Cl)(OC(=O)c2nnc(C(=O)O)o2)[C@H]1F    9

## C14H19NO2 (±3 kJ/mol)

isomer                           relative enthalpy (kJ/mol)
CC(=O)c1cccc(NC(=O)CC(C)(C)C)c1  0
O=C(OCC[C@@H]1CCCCN1)c1ccccc1    48
COC(=O)c1ccccc1C[C@@H]1CCCCN1    54

## C13H14O2 (±1 kJ/mol)

isomer                    relative enthalpy (kJ/mol)
CO/C=C/C=C/C=C\Oc1ccccc1  0
CO/C=C/C=C\C=C/Oc1ccccc1  5
CO/C=C/C=C\C=C\Oc1ccccc1  8
CO/C=C/C=C/C=C/Oc1ccccc1  9

## C12H14O3 (±1 kJ/mol)

isomer                   relative enthalpy (kJ/mol)
COC/C=C/C(=O)OCc1ccccc1  0
COC/C=C\C(=O)OCc1ccccc1  6

## C5H9FO3 (±1.7 kJ/mol)

isomer               relative enthalpy (kJ/mol)
O=C(O)CC[C@@H](F)CO  0
O=C(O)[C@@H](CO)CCF  15
O=C(O)[C@@H](CF)CCO  19
CC(=O)OC[C@@H](F)CO  38
COC(=O)C[C@@H](O)CF  39
CO[C@@H](CCF)C(=O)O  57
COC[C@@H](CF)C(=O)O  60
COCC[C@@H](F)C(=O)O  63

## C8H12OS (±0.8 kJ/mol)

isomer                relative enthalpy (kJ/mol)
CS/C(=C\C(C)=O)C1CC1  0
CS/C(=C/C(C)=O)C1CC1  0